Computed conformers (gas phase, atoms numbered as in the SMILES, hydrogens last, from a machine-learned potential, ±0.4 kJ/mol):

N[C@H](O)/C=C/C(=O)[SiH3]

conformer: shape | ΔE (kJ/mol)
- 1: H9-N1-C2-O3 65°; N1-C2-O3-H12 -69°; N1-C2-C4-C5 -9°; C4-C5-C6-O7 -179° | 0.00
- 2: H9-N1-C2-O3 54°; N1-C2-O3-H12 67°; N1-C2-C4-C5 128°; C4-C5-C6-O7 178° | 0.26
- 3: H9-N1-C2-O3 179°; N1-C2-O3-H12 -52°; N1-C2-C4-C5 4°; C4-C5-C6-O7 179° | 4.07
- 4: H9-N1-C2-O3 -69°; N1-C2-O3-H12 64°; N1-C2-C4-C5 -117°; C4-C5-C6-O7 179° | 6.02
- 5: H9-N1-C2-O3 -50°; N1-C2-O3-H12 -62°; N1-C2-C4-C5 135°; C4-C5-C6-O7 2° | 6.85

N[C@H](O)/C=C\C(=O)[SiH3]

- 1: H9-N1-C2-O3 -62°; N1-C2-O3-H12 168°; N1-C2-C4-C5 -163°; C4-C5-C6-O7 -23°; hydrogen bond O3-H···O7 2.04 Å | 0.00
- 2: H9-N1-C2-O3 -62°; N1-C2-O3-H12 168°; N1-C2-C4-C5 -164°; C4-C5-C6-O7 -21°; hydrogen bond O3-H···O7 2.02 Å | 0.10
- 3: H9-N1-C2-O3 -167°; N1-C2-O3-H12 43°; N1-C2-C4-C5 -81°; C4-C5-C6-O7 18° | 4.33
- 4: H9-N1-C2-O3 -56°; N1-C2-O3-H12 -63°; N1-C2-C4-C5 85°; C4-C5-C6-O7 -5°; hydrogen bond O3-H···O7 1.84 Å | 4.40